Bond dissociation enthalpies of C#CCC(=O)COC, computed (gas phase, 298.15 K, machine-learned potential, ±0.02 eV):

bond	radicals formed	bond dissociation enthalpy (eV)
C-C	C#C[CH2] + COC[C]=O	3.081
C-O	C#CCC([CH2])=O + C[O]	3.353
C-C	C#CC[C]=O + [CH2]OC	3.459
C-O	C#CCC(=O)C[O] + [CH3]	3.612
C-H	C#CCC(=O)[CH]OC + [H]	3.646
C-H	C#C[CH]C(=O)COC + [H]	3.664
C-H	C#CCC(=O)CO[CH2] + [H]	4.208
C-C	[C]#C + [CH2]C(=O)COC	5.059
C-H	[C]#CCC(=O)COC + [H]	5.787